Relaxed molecules: computed positions (Å); atoms in the order of the SMILES, hydrogens last

# C=C(C)C/N=C\Br

15
C=C(C)C/N=C\Br
C -1.210 0.103 1.415
C -0.820 0.029 0.142
C -1.432 0.844 -0.954
C 0.286 -0.915 -0.253
N 1.403 -0.164 -0.805
C 2.483 -0.022 -0.202
Br 2.948 -0.743 1.541
H -0.735 -0.493 2.183
H -2.010 0.765 1.717
H -2.203 1.505 -0.567
H -0.672 1.443 -1.456
H -1.878 0.195 -1.711
H -0.064 -1.576 -1.048
H 0.592 -1.519 0.602
H 3.311 0.545 -0.601

N5=C6 Z: C4 and Br7 on the same side

# O=C(OCCCO)OC[N+](=O)[O-]

21
O=C(OCCCO)OC[N+](=O)[O-]
O 1.044 -0.977 1.395
C 0.855 -0.627 0.265
O -0.218 -0.051 -0.235
C -1.276 0.171 0.726
C -2.392 0.877 -0.003
C -1.991 2.244 -0.511
O -1.616 3.024 0.619
O 1.760 -0.749 -0.742
C 2.896 -1.454 -0.389
N 2.635 -2.944 -0.392
O 1.507 -3.339 -0.592
O 3.623 -3.627 -0.182
H -0.885 0.776 1.540
H -1.591 -0.794 1.117
H -2.730 0.264 -0.840
H -3.227 0.986 0.691
H -1.157 2.153 -1.210
H -2.833 2.702 -1.034
H -1.300 3.874 0.312
H 3.249 -1.228 0.613
H 3.652 -1.285 -1.145

# CC(=O)Cc1cccnc1CC#N

23
CC(=O)Cc1cccnc1CC#N
C -0.904 -2.468 1.953
C -0.049 -1.440 1.268
O 0.874 -0.885 1.822
C -0.430 -1.128 -0.170
C 0.278 0.040 -0.795
C 0.990 -0.155 -1.975
C 1.635 0.907 -2.591
C 1.545 2.155 -1.995
N 0.870 2.373 -0.866
C 0.255 1.344 -0.277
C -0.414 1.732 1.026
C -1.733 1.142 1.244
N -2.765 0.649 1.418
H -1.034 -3.346 1.321
H -0.462 -2.748 2.903
H -1.892 -2.036 2.119
H -1.514 -1.004 -0.203
H -0.215 -2.030 -0.750
H 1.035 -1.145 -2.408
H 2.190 0.772 -3.506
H 2.027 3.018 -2.433
H -0.509 2.816 1.033
H 0.224 1.437 1.860